# Computed isomers (gas phase, 298.15 K, ±0.02 eV)

## C14H13N

isomer,ΔH relative to the lowest isomer listed (eV)
C=Cc1cncc(Cc2ccccc2)c1,0.000
c1ccc(-c2ccncc2C2CC2)cc1,0.307

## C9H11ClF4N4O5S

isomer,ΔH relative to the lowest isomer listed (eV)
OCO/N=C/[C@@H](OC(F)(F)F)Sc1noc(NN(CO)CF)c1Cl,0.000
OCO/N=C\[C@@H](OC(F)(F)F)Sc1noc(NN(CO)CF)c1Cl,0.148